Computed reaction thermochemistry (isolated molecules, 298.15 K, ±0.7 kcal/mol)

| reaction | ΔH (kcal/mol) |
| --- | --- |
| ethane (CC) + CON1CCN(NC=O)CC1 ⇌ CON1CCN(NC(C)=O)CC1 + methane (C) | -8.8 |
| CON1CCN(NC(=O)CCl)CC1 + hydrogen chloride (Cl) ⇌ CON1CCN(NC(C)=O)CC1 + chlorine (ClCl) | 25.4 |
| CON1CCN(NC(C)=O)C(Cl)C1 + hydrogen chloride (Cl) ⇌ CON1CCN(NC(C)=O)CC1 + chlorine (ClCl) | 29.9 |
| acetic acid (CC(=O)O) + CON1CCN(N)CC1 ⇌ CON1CCN(NC(C)=O)CC1 + water (O) | -3.8 |
| CON1CCN(OCCl)CC1 + hydrogen chloride (Cl) ⇌ CON1CCN(OC)CC1 + chlorine (ClCl) | 29.0 |
| CON1CCN(OC)C(Cl)C1 + hydrogen chloride (Cl) ⇌ CON1CCN(OC)CC1 + chlorine (ClCl) | 30.9 |
| SN1CCN(OCCl)CC1 + hydrogen chloride (Cl) ⇌ CON1CCN(S)CC1 + chlorine (ClCl) | 29.9 |
| CON1CCN(S)CC1Cl + hydrogen chloride (Cl) ⇌ CON1CCN(S)CC1 + chlorine (ClCl) | 30.9 |
| CON1CCN(SC)C(Cl)C1 + hydrogen chloride (Cl) ⇌ CON1CCN(SC)CC1 + chlorine (ClCl) | 33.0 |
| CON1CCN(SC)CC1Cl + hydrogen chloride (Cl) ⇌ CON1CCN(SC)CC1 + chlorine (ClCl) | 31.1 |
| CON1CCN([N+](=O)[O-])CC1Cl + hydrogen chloride (Cl) ⇌ CON1CCN([N+](=O)[O-])CC1 + chlorine (ClCl) | 29.8 |
| O=[N+]([O-])N1CCN(OCCl)CC1 + hydrogen chloride (Cl) ⇌ CON1CCN([N+](=O)[O-])CC1 + chlorine (ClCl) | 32.1 |
| CS(=O)(=O)N1CCN(C(F)(F)F)CC1Cl + hydrogen chloride (Cl) ⇌ CS(=O)(=O)N1CCN(C(F)(F)F)CC1 + chlorine (ClCl) | 31.6 |
| CS(=O)(=O)N1CCN(C(F)(F)F)C(Cl)C1 + hydrogen chloride (Cl) ⇌ CS(=O)(=O)N1CCN(C(F)(F)F)CC1 + chlorine (ClCl) | 29.6 |
| O=S(=O)(CCl)N1CCN(F)CC1 + hydrogen chloride (Cl) ⇌ CS(=O)(=O)N1CCN(F)CC1 + chlorine (ClCl) | 23.0 |
| CS(=O)(=O)N1CCN(F)CC1Cl + hydrogen chloride (Cl) ⇌ CS(=O)(=O)N1CCN(F)CC1 + chlorine (ClCl) | 30.0 |
| NN1CCN(S(=O)(=O)CCl)CC1 + hydrogen chloride (Cl) ⇌ CS(=O)(=O)N1CCN(N)CC1 + chlorine (ClCl) | 23.2 |
| CS(=O)(=O)N1CCN(N)C(Cl)C1 + hydrogen chloride (Cl) ⇌ CS(=O)(=O)N1CCN(N)CC1 + chlorine (ClCl) | 33.4 |